# Heats of reaction, computed (gas phase, 298.15 K, ±0.4 to 0.9 kcal/mol)

reaction	type	heat of reaction (kcal/mol)
C=C(C)C(CC(=O)O)OC(C)=O + methane, C = C=C(C)C(CC)OC(C)=O + formic acid, O=CO	exchange of groups with methane	9.0
C=C(C)C(CC(=O)O)OC(C)=O + methane, C = isobutene, C=C(C)C + CC(=O)OCCC(=O)O	exchange of groups with methane	4.4
C=C(C)C(CC(=O)O)OC(C)=O + methylamine, CN = C=C(C)C(CC(=O)NC)OC(C)=O + water, O	condensation of the acid with methylamine	-6.4
C=C(C)C(CC(=O)O)OC(C)=O + chlorine, ClCl = C=C(C)C(OC(C)=O)C(Cl)C(=O)O + hydrogen chloride, Cl	chlorination of a saturated carbon	-24.4
Fc1c[nH]c2cc(Br)ccc12 + hydrogen chloride, Cl = Fc1c[nH]c2cc(Cl)ccc12 + hydrogen bromide, Br	exchange of bromine for chlorine	1.1
Fc1c[nH]c2cc(Br)ccc12 + chlorine, ClCl = Fc1c[nH]c2cc(Br)c(Cl)cc12 + hydrogen chloride, Cl	chlorination of the aromatic ring	-26.4
Fc1c[nH]c2cc(Br)ccc12 + nitric acid, O[N+](=O)[O-] = O=[N+]([O-])c1c(Br)ccc2c(F)c[nH]c12 + water, O	nitration of the aromatic ring with nitric acid	-25.3
Fc1c[nH]c2cc(Br)ccc12 + nitric acid, O[N+](=O)[O-] = O=[N+]([O-])c1cc2c(F)c[nH]c2cc1Br + water, O	nitration of the aromatic ring with nitric acid	-23.5
COC(=O)C1CCCC1N + chlorine, ClCl = COC(=O)C1C(N)CCC1Cl + hydrogen chloride, Cl	chlorination of a saturated carbon	-30.8
COC(=O)C1CCCC1N + water, O = methanol, CO + NC1CCCC1C(=O)O	hydrolysis of the C(=O)-O bond	4.1
COC(=O)C1CCCC1N + methane, C = CC1CCCC1N + methyl formate, COC=O	exchange of groups with methane	10.2
COC(=O)C1CCCC1N + chlorine, ClCl = COC(=O)C1CCCC1(N)Cl + hydrogen chloride, Cl	chlorination of a saturated carbon	-37.0
FC=CCS + 1,3-butadiene, C=CC=C = FC1CC=CCC1CS	Diels-Alder reaction with 1,3-butadiene	-43.4
FC=CCS + chlorine, ClCl = FC=CC(S)Cl + hydrogen chloride, Cl	chlorination of a saturated carbon	-26.4
FC=CCS + methane, C = C=CF + CCS	exchange of groups with methane	3.9
FC=CCS + methane, C = CC=CF + methanethiol, CS	exchange of groups with methane	2.7
C=CCC1C(=O)NC(=O)C1[Si](C)(C)C + water, O = CC(O)CC1C(=O)NC(=O)C1[Si](C)(C)C	addition of water to the C=C bond	-13.2
C=CCC1C(=O)NC(=O)C1[Si](C)(C)C + hydrogen bromide, Br = C[Si](C)(C)C1C(=O)NC(=O)C1CCCBr	addition of hydrogen bromide to the C=C bond	-16.3
C=CCC1C(=O)NC(=O)C1[Si](C)(C)C + bromine, BrBr = C[Si](C)(C)C1C(=O)NC(=O)C1CC(Br)CBr	addition of bromine to the C=C bond	-29.6
C=CCC1C(=O)NC(=O)C1[Si](C)(C)C + 1,3-butadiene, C=CC=C = C[Si](C)(C)C1C(=O)NC(=O)C1CC1CC=CCC1	Diels-Alder reaction with 1,3-butadiene	-39.2
COC(=O)c1nc(NC(C)=O)co1 + water, O = acetic acid, CC(=O)O + COC(=O)c1nc(N)co1	hydrolysis of the C(=O)-N bond	4.5
COC(=O)c1nc(NC(C)=O)co1 + chlorine, ClCl = CC(=O)Nc1coc(C(=O)OCCl)n1 + hydrogen chloride, Cl	chlorination of a saturated carbon	-27.5
COC(=O)c1nc(NC(C)=O)co1 + chlorine, ClCl = COC(=O)c1nc(NC(=O)CCl)co1 + hydrogen chloride, Cl	chlorination of a saturated carbon	-26.1
COC(=O)c1nc(NC(C)=O)co1 + methane, C = CC(=O)Nc1coc(C)n1 + methyl formate, COC=O	exchange of groups with methane	0.5
CC(=O)NC(=S)C[SiH3] + water, O = acetic acid, CC(=O)O + NC(=S)C[SiH3]	hydrolysis of the C(=O)-N bond	-2.9
CC(=O)NC(=S)C[SiH3] + methane, C = CC(=O)NC(C)=S + C[SiH3]	exchange of groups with methane	2.5
CC(=O)NC(=S)C[SiH3] + chlorine, ClCl = CC(=O)NC(=S)C([SiH3])Cl + hydrogen chloride, Cl	chlorination of a saturated carbon	-23.8
CC(=O)NC(=S)C[SiH3] + methane, C = ethane, CC + O=CNC(=S)C[SiH3]	exchange of groups with methane	9.8